# Dissociation curves (computed, isolated molecules, molecules kept rigid in the shapes that they have in contact, zero with the same shapes far apart, ±0.4 kJ/mol)

## CC(=O)/C=N/N and F, O···H

| distance (Å) | interaction energy (kJ/mol) |
| --- | --- |
| 1.27 | -7 |
| 1.47 | -40 |
| 1.67 | -47 |
| 1.87 | -43 |
| 2.07 | -37 |
| 2.37 | -27 |
| 2.67 | -20 |
| 3.17 | -12 |
| 3.67 | -7 |
| 4.67 | -3 |
| 5.67 | -2 |
| 7.67 | -1 |

## C#C/C=C/CBr and C=O, Br···C

| distance (Å) | interaction energy (kJ/mol) |
| --- | --- |
| 2.97 | -14 |
| 3.17 | -20 |
| 3.37 | -21 |
| 3.57 | -20 |
| 3.77 | -18 |
| 4.07 | -15 |
| 4.37 | -12 |
| 4.87 | -8 |
| 5.37 | -5 |
| 6.37 | -2 |
| 7.37 | -1 |
| 9.37 | 0 |

## C#CC[C@@H](N)O and C, C···C

| distance (Å) | interaction energy (kJ/mol) |
| --- | --- |
| 3.32 | -2 |
| 3.52 | -6 |
| 3.72 | -6 |
| 3.92 | -6 |
| 4.12 | -5 |
| 4.42 | -4 |
| 4.72 | -3 |
| 5.22 | -2 |
| 5.72 | -1 |
| 6.72 | 0 |
| 7.72 | 0 |
| 9.72 | 0 |

## CCC1=C[C@@H]1[SiH3] and CCO, C···H

| distance (Å) | interaction energy (kJ/mol) |
| --- | --- |
| 1.92 | -7 |
| 2.12 | -15 |
| 2.32 | -17 |
| 2.52 | -16 |
| 2.72 | -14 |
| 3.02 | -11 |
| 3.32 | -8 |
| 3.82 | -4 |
| 4.32 | -2 |
| 5.32 | -1 |
| 6.32 | 0 |
| 8.32 | 0 |

## [SiH3]/C=C/CS and Fc1ccccc1, S···C

| distance (Å) | interaction energy (kJ/mol) |
| --- | --- |
| 3.44 | -11 |
| 3.64 | -17 |
| 3.84 | -19 |
| 4.04 | -18 |
| 4.24 | -16 |
| 4.54 | -13 |
| 4.84 | -10 |
| 5.34 | -6 |
| 5.84 | -4 |
| 6.84 | -2 |
| 7.84 | -1 |
| 9.84 | 0 |

## S and CSC, S···S

| distance (Å) | interaction energy (kJ/mol) |
| --- | --- |
| 3.43 | -7 |
| 3.63 | -14 |
| 3.83 | -15 |
| 4.03 | -14 |
| 4.23 | -12 |
| 4.53 | -9 |
| 4.83 | -7 |
| 5.33 | -4 |
| 5.83 | -2 |
| 6.83 | -1 |
| 7.83 | 0 |
| 9.83 | 0 |